**Conformers of COC(=O)c1ccnc([C@H](N)NCc2cc[nH]c2)c1OC, computed (isolated molecules, atoms numbered as in the SMILES, hydrogens last, machine-learned potential, ±0.4 kJ/mol)**

| conformer | shape | ΔE (kJ/mol) |
| --- | --- | --- |
| 1 | C1-O2-C3-O4 0°; O2-C3-C5-C6 -37°; N8-C9-C10-N11 47°; C9-C10-N11-H28 78°; C9-C10-N12-C13 -176° | 0.00 |
| 2 | C1-O2-C3-O4 0°; O2-C3-C5-C6 -36°; N8-C9-C10-N11 42°; C9-C10-N11-H28 -39°; C9-C10-N12-C13 -176° | 2.28 |
| 3 | C1-O2-C3-O4 0°; O2-C3-C5-C6 -160°; N8-C9-C10-N11 29°; C9-C10-N11-H28 -32°; C9-C10-N12-C13 -174° | 3.97 |
| 4 | C1-O2-C3-O4 -2°; O2-C3-C5-C6 149°; N8-C9-C10-N11 49°; C9-C10-N11-H28 -176°; C9-C10-N12-C13 -177° | 5.18 |
| 5 | C1-O2-C3-O4 1°; O2-C3-C5-C6 -146°; N8-C9-C10-N11 20°; C9-C10-N11-H28 -28°; C9-C10-N12-C13 59° | 8.33 |